**Acidities, computed (isolated molecules, 298.15 K, ±1.9 kJ/mol)**

**CSCC(=O)CC1CC1**

ion formed          atom  deprotonation enthalpy (kJ/mol)
CS[CH-]C(=O)CC1CC1  C     1487
CSCC(=O)[CH-]C1CC1  C     1506

**CSCC(=O)CF**

ion formed      atom  deprotonation enthalpy (kJ/mol)
CS[CH-]C(=O)CF  C     1464
CSCC(=O)[CH-]F  C     1502

**CSCC(=O)CN**

ion formed      atom  deprotonation enthalpy (kJ/mol)
CS[CH-]C(=O)CN  C     1477
CSCC(=O)[CH-]N  C     1504
CSCC(=O)C[NH-]  N     1590

**CSCC(=O)CNC(C)=O**

ion formed             atom  deprotonation enthalpy (kJ/mol)
CS[CH-]C(=O)CNC(C)=O   C     1443
CSCC(=O)[CH-]NC(C)=O   C     1456
CSCC(=O)C[N-]C(C)=O    N     1464
[CH2-]C(=O)NCC(=O)CSC  C     1535